# Geometry and vibrations, calculated (isolated molecules, Å, at the energy minimum)

## NC(=O)[C@@H]1CCSC[C@H](B(O)O)[C@H]1CCO, C9H18BNO4S

34
NC(=O)[C@@H]1CCSC[C@H](B(O)O)[C@H]1CCO
H 1.7002 0.0064 3.5593
H 1.2876 1.5158 -2.2073
B -2.4818 -0.2995 0.2440
S -0.6711 -1.1572 -2.4912
H 1.5905 -1.4649 -1.9602
H -3.9727 0.3105 1.3110
O -3.1269 0.0828 -0.8875
C 1.3550 -0.9332 1.0787
C 1.0396 -0.6059 -2.3464
N -1.3591 2.4327 0.3412
C -0.6620 1.9089 -0.7028
H 2.3978 0.5758 -1.2331
O -3.1224 -0.1164 1.4409
H 2.8646 0.6193 1.0837
H 1.7999 -1.4334 0.2157
O 1.9602 0.6247 2.8736
H -1.7028 -2.6293 -0.9942
H -0.1888 0.3864 1.5978
H 1.3769 -0.4587 -3.3717
H -1.1698 -1.6923 1.1780
O -0.9361 2.1871 -1.8544
H 0.0310 -2.6037 -0.7428
H 1.1442 1.6885 0.2857
H 3.2581 -0.7810 2.0675
C 2.4430 -0.1195 1.7631
H 1.0306 -1.7263 1.7601
C -0.8438 -1.9660 -0.8849
C 0.1231 -0.1147 0.6770
H -2.1957 2.9432 0.1245
C 0.5127 1.0166 -0.3071
H -2.5618 0.0392 -1.6707
C 1.3519 0.6586 -1.5399
C -1.0679 -1.0324 0.3057
H -1.2041 2.1382 1.2863

Harmonic vibrations (cm^-1): 51, 68, 72, 89, 96, 131, 136, 152, 165, 188, 214, 241, 249, 275, 285, 305, 312, 330, 376, 400, 430, 492, 529, 536, 566, 595, 612, 648, 672, 690, 700, 705, 710, 783, 802, 837, 851, 899, 922, 938, 967, 989, 1031, 1042, 1050, 1084, 1094, 1098, 1112, 1125, 1146, 1174, 1210, 1219, 1231, 1252, 1267, 1268, 1299, 1309, 1338, 1347, 1360, 1376, 1392, 1397, 1404, 1410, 1420, 1422, 1429, 1465, 1474, 1480, 1490, 1522, 1629, 1759, 2982, 3009, 3016, 3029, 3031, 3032, 3037, 3047, 3076, 3089, 3095, 3104, 3114, 3604, 3706, 3740, 3838, 3844
Zero-point energy: 179.4 kcal/mol
Entropy at 298.15 K (vibrations below 60 cm^-1 counted as 60): 549.7 J/(mol K)
Rotational constants (GHz): 0.551, 0.433, 0.374

## NC(=O)[C@@H]1CCSC[C@@H](N)[C@@H](C(=O)[C@H]2C[C@@H](NO)C[C@@H]2N)C1, C14H26N4O3S

48
NC(=O)[C@@H]1CCSC[C@@H](N)[C@@H](C(=O)[C@H]2C[C@@H](NO)C[C@@H]2N)C1
H -3.1939 0.7679 1.6009
O 4.1334 1.1883 -0.9828
O -4.6566 3.4681 -0.7650
S 0.4118 -2.6643 -2.6139
C -2.6846 2.8302 1.2327
H -0.7107 1.6868 -1.0968
H -1.9545 3.5399 1.6272
H 1.7640 -1.4552 -4.0567
N 4.5785 -0.3563 0.6042
C 0.1833 -1.0127 0.0969
H -0.8139 -2.8480 0.3206
N -2.0262 1.5122 3.2236
C -2.5041 2.6727 -0.2859
H 0.4116 -4.3171 -0.9426
C -0.8068 -0.4305 1.0967
C -1.1763 1.0288 0.9547
C 1.8979 -1.7035 -3.0035
H 2.9474 0.1283 -2.7147
O -1.2836 -1.1064 1.9901
H 5.3148 0.2127 0.9802
H 1.3469 0.7953 0.1632
H -1.9246 0.5680 3.5740
H -2.0839 3.5737 -0.7274
H -2.1212 0.6566 -0.9699
C 2.1588 -0.4299 -2.2087
H 0.4913 -2.6377 2.2366
H 1.8915 -0.4543 1.2747
C 0.8088 -3.3014 -0.9703
C 0.2326 -2.5361 0.2304
H 2.7570 -2.3742 -2.9385
H 1.8913 -3.3891 -0.8912
H -2.7782 1.9455 3.7440
C 2.5958 -0.6629 -0.7568
H -4.1862 1.5939 -0.5861
H -4.8573 3.7830 -1.6486
H -0.3168 1.6181 1.2919
N 1.0109 -2.9184 1.4125
H -3.6794 3.1965 1.4823
C -2.3633 1.4583 1.8103
H 1.0858 -3.9281 1.4554
C 3.8346 0.1557 -0.4146
H -0.2133 -0.7890 -0.8982
H 2.8579 -1.7100 -0.6059
C 1.5180 -0.2788 0.2653
H 4.2433 -1.1335 1.1424
N -3.7355 2.3932 -1.0251
H 1.2727 0.2073 -2.2386
C -1.5691 1.4564 -0.4688

Harmonic vibrations (cm^-1): 14, 29, 37, 45, 58, 80, 84, 103, 116, 140, 157, 166, 197, 212, 233, 239, 247, 271, 286, 295, 302, 308, 320, 325, 332, 371, 386, 396, 424, 436, 441, 447, 475, 521, 544, 572, 604, 620, 645, 668, 676, 726, 752, 776, 799, 821, 840, 847, 876, 893, 901, 920, 924, 938, 951, 956, 983, 990, 1011, 1025, 1038, 1044, 1049, 1073, 1087, 1096, 1103, 1109, 1125, 1127, 1155, 1172, 1188, 1213, 1221, 1235, 1239, 1244, 1252, 1260, 1272, 1279, 1290, 1295, 1305, 1314, 1324, 1332, 1335, 1346, 1355, 1365, 1376, 1378, 1391, 1401, 1405, 1421, 1430, 1440, 1463, 1482, 1487, 1491, 1499, 1502, 1504, 1630, 1650, 1655, 1739, 1766, 2951, 2996, 3025, 3036, 3037, 3040, 3044, 3045, 3049, 3052, 3078, 3090, 3091, 3097, 3099, 3109, 3110, 3113, 3450, 3481, 3499, 3563, 3585, 3596, 3733, 3838
Zero-point energy: 260.9 kcal/mol
Entropy at 298.15 K (vibrations below 60 cm^-1 counted as 60): 664.5 J/(mol K)
Rotational constants (GHz): 0.335, 0.145, 0.142

## NC(=O)[C@@H]1CCSC[C@@H](N)[C@@H](C(=O)[C@H]2C[C@H](NO)C[C@@H]2N)C1, C14H26N4O3S

48
NC(=O)[C@@H]1CCSC[C@@H](N)[C@@H](C(=O)[C@H]2C[C@H](NO)C[C@@H]2N)C1
N 0.6272 -2.8300 0.8492
H 1.3637 -2.4024 1.3822
H 1.7465 0.7191 -4.2590
H -0.6722 2.1672 3.3038
C 2.0712 1.4407 -1.7408
C -0.6691 -2.4834 1.0757
H 3.8302 0.2713 -2.3140
C 2.7779 0.3514 -2.5790
C -2.4204 1.8930 1.3305
H 2.0827 -1.6656 -3.0710
H -0.0873 1.4411 -1.3061
H -3.1129 -0.7175 0.9573
O 3.3202 1.8690 -4.2730
C 0.5906 -0.5018 -1.9666
S -3.2335 0.9827 2.6632
H -0.1844 -1.0180 -3.7838
C -0.8895 1.8451 1.3012
H 1.8442 2.2972 -2.3720
C -0.9131 -1.7706 2.3967
C -2.3988 -1.7321 2.7525
H -4.3299 -1.0342 2.1716
H 0.8571 -3.1766 -0.0655
H -0.3457 3.4729 2.3956
H 2.4486 -1.3881 -1.3603
C 0.9219 0.4329 0.2975
O -1.5539 -2.7309 0.2727
H -0.6126 0.1572 3.2515
H 2.7110 1.7831 -0.9301
H -0.5956 2.4305 0.4258
N -0.0879 -0.1772 -3.2265
C -0.2190 -0.3958 2.4034
H -2.4811 -1.5467 3.8256
H -1.0975 -0.0912 0.4404
N 2.7256 0.5774 -4.0234
N -0.2347 2.4687 2.4411
H 0.8493 -0.5135 2.5839
H 4.0322 1.6511 -4.8767
H -0.4261 -2.3775 3.1649
C 2.0213 -0.9413 -2.2581
H 0.0414 -1.2502 -1.3858
O 1.9936 0.1126 0.7648
H -1.0280 0.1498 -3.0399
C 0.7897 0.8074 -1.1687
H -2.8118 -2.7253 2.5680
H -2.8332 1.5482 0.3800
C -3.2946 -0.7279 2.0298
H -2.7378 2.9277 1.4699
C -0.3757 0.4005 1.1016

Harmonic vibrations (cm^-1): 21, 29, 41, 60, 68, 79, 104, 130, 134, 148, 158, 163, 184, 190, 210, 231, 243, 280, 288, 299, 300, 306, 327, 344, 364, 386, 391, 403, 407, 427, 442, 482, 502, 514, 560, 614, 629, 648, 672, 700, 727, 742, 759, 767, 797, 818, 829, 854, 862, 872, 878, 891, 904, 924, 932, 942, 963, 984, 991, 1006, 1036, 1039, 1052, 1054, 1063, 1092, 1101, 1116, 1128, 1134, 1156, 1163, 1173, 1182, 1196, 1198, 1225, 1248, 1252, 1260, 1276, 1282, 1288, 1295, 1312, 1317, 1328, 1332, 1336, 1350, 1351, 1361, 1376, 1393, 1399, 1402, 1404, 1407, 1432, 1440, 1453, 1472, 1477, 1477, 1487, 1496, 1516, 1637, 1655, 1667, 1745, 1762, 3016, 3026, 3028, 3030, 3040, 3043, 3058, 3066, 3068, 3074, 3079, 3086, 3090, 3092, 3110, 3127, 3129, 3131, 3465, 3486, 3494, 3570, 3582, 3583, 3712, 3843
Zero-point energy: 261.2 kcal/mol
Entropy at 298.15 K (vibrations below 60 cm^-1 counted as 60): 656.3 J/(mol K)
Rotational constants (GHz): 0.452, 0.162, 0.143

## NC(=O)[C@@H]1CCc2cncc(/C=C/[C@@H]3CNc4ccoc43)c2NC1, C18H20N4O2

44
NC(=O)[C@@H]1CCc2cncc(/C=C/[C@@H]3CNc4ccoc43)c2NC1
C 1.1263 -3.4681 1.0579
C 0.0187 3.9098 -1.7927
N 0.0717 1.3070 -0.0532
N -2.7601 0.1350 -2.9462
N 0.1000 3.6550 1.6248
H -0.2259 2.7160 1.4550
C -0.8615 -3.9665 2.0819
H 2.0002 1.9539 0.2935
H -2.0804 -2.7661 -0.2208
H -1.7145 3.6097 -0.5541
H -2.0767 3.8706 -2.2445
N 0.2590 -4.5188 2.8893
H -0.2580 4.1810 2.4025
C 1.4000 -3.9597 2.2829
H 0.4164 3.5199 -2.7326
H 3.4269 -4.2376 3.2700
C -1.5461 1.8816 -1.7878
H 1.6464 1.6983 -1.4150
C -1.1406 -0.4359 -1.2511
H 0.1588 -4.3018 3.8703
H -2.3029 -1.7998 -2.4251
C -1.3897 3.3607 -1.5690
C -0.2875 -3.7048 0.6535
C 1.0005 3.5877 -0.6639
H -1.1884 -3.0036 2.4860
H -1.7026 -4.6551 2.0710
H -0.3615 -4.6288 0.0652
H 1.9643 4.0164 -0.9473
H -0.0312 4.9948 -1.8819
C -2.4742 1.4182 -2.7158
C -0.4390 -1.4932 -0.5094
H 0.6260 -1.3644 -0.3372
C -0.8515 0.9218 -1.0419
C 1.2421 2.0938 -0.4768
H -3.0316 2.1403 -3.3019
H 4.2684 -3.1969 0.9067
H 0.3821 0.4961 0.4609
C -1.0165 -2.6140 -0.0648
C 0.6053 4.3691 0.5864
C -2.0962 -0.7569 -2.2167
O 0.7566 5.5766 0.6286
O 2.2666 -3.1659 0.3767
C 3.2799 -3.4368 1.2526
C 2.8202 -3.9384 2.4343

Harmonic vibrations (cm^-1): 16, 29, 35, 52, 63, 74, 85, 122, 157, 163, 179, 185, 240, 276, 285, 291, 306, 317, 332, 371, 408, 435, 460, 479, 486, 524, 530, 540, 564, 592, 601, 620, 622, 644, 651, 690, 705, 722, 735, 754, 764, 788, 798, 824, 828, 849, 852, 853, 889, 910, 919, 929, 955, 973, 980, 996, 997, 1003, 1023, 1042, 1058, 1071, 1075, 1095, 1125, 1137, 1160, 1162, 1184, 1206, 1216, 1230, 1244, 1267, 1270, 1285, 1293, 1302, 1309, 1319, 1324, 1337, 1343, 1346, 1351, 1381, 1386, 1388, 1400, 1418, 1419, 1452, 1478, 1487, 1489, 1498, 1502, 1516, 1519, 1520, 1614, 1626, 1641, 1669, 1706, 1757, 2982, 3003, 3016, 3026, 3038, 3059, 3085, 3090, 3099, 3116, 3132, 3142, 3155, 3166, 3262, 3286, 3523, 3552, 3563, 3688
Zero-point energy: 228.8 kcal/mol
Entropy at 298.15 K (vibrations below 60 cm^-1 counted as 60): 615.1 J/(mol K)
Rotational constants (GHz): 0.374, 0.128, 0.106

## NC(=O)[C@@H]1CCc2cncc(/C=C/[C@H]3CNc4ccoc43)c2NC1, C18H20N4O2

44
NC(=O)[C@@H]1CCc2cncc(/C=C/[C@H]3CNc4ccoc43)c2NC1
H -0.4065 -1.2562 0.7000
H 4.7960 2.7532 -0.0613
C 2.6692 2.9895 0.0098
H 2.9323 -0.3147 0.8999
C -4.0674 -2.1602 1.3879
H 2.9743 -1.0476 -0.6993
H -3.6277 -2.6218 2.2679
O -3.7211 -1.9239 -2.2319
C 0.7134 3.3266 1.5348
H 7.0490 -0.1937 -1.2979
C 2.8333 -0.1058 -0.1688
H -6.5694 -3.5710 -2.0251
C -1.0399 -0.3724 0.6824
N -0.4675 3.0428 2.0886
C 0.8537 1.2440 0.3772
H 5.9071 0.6792 -2.2644
C -2.3489 -0.5365 0.4634
C 1.4185 2.4909 0.6748
H 2.8540 4.0033 0.3666
H -4.8837 -2.4783 -3.8529
H -2.2322 -2.6506 0.2951
H 2.4838 3.0622 -1.0669
C -0.9942 1.8614 1.7762
C -4.8175 -2.5248 -2.7816
H 0.8900 -0.4012 -0.7493
H -1.9400 1.6167 2.2450
C 3.9424 0.8581 -0.5780
H -2.9995 0.3312 0.4091
N 1.4907 0.3705 -0.5073
C -5.0250 -2.7183 -0.5936
H 1.1274 4.2997 1.7749
N 6.1339 0.2018 -1.4147
C -3.9014 -2.0358 -0.8893
C -3.0004 -1.8689 0.2862
H -4.5185 -1.2044 1.6731
C -5.6508 -3.0455 -1.8350
N -5.0877 -3.0535 0.7734
C 3.9298 2.1546 0.2296
C 5.2749 0.1659 -0.3619
C -0.3952 0.9237 0.9343
O 5.5584 -0.3784 0.6888
H 4.0491 1.9122 1.2874
H -5.9983 -2.9221 1.1899
H 3.8120 1.0983 -1.6370

Harmonic vibrations (cm^-1): 13, 20, 31, 38, 51, 70, 85, 129, 148, 161, 163, 170, 190, 232, 236, 258, 280, 303, 310, 324, 345, 376, 443, 462, 479, 499, 508, 548, 558, 586, 589, 600, 604, 619, 646, 656, 708, 709, 734, 740, 761, 778, 792, 816, 839, 849, 857, 874, 890, 912, 921, 926, 970, 973, 979, 989, 1000, 1008, 1039, 1056, 1061, 1080, 1094, 1113, 1113, 1144, 1147, 1167, 1187, 1197, 1214, 1235, 1239, 1258, 1270, 1271, 1280, 1301, 1312, 1320, 1324, 1332, 1333, 1341, 1356, 1381, 1384, 1391, 1400, 1412, 1432, 1453, 1476, 1484, 1492, 1501, 1502, 1513, 1517, 1523, 1622, 1627, 1639, 1671, 1704, 1761, 3001, 3014, 3016, 3026, 3034, 3037, 3080, 3087, 3092, 3117, 3121, 3144, 3152, 3164, 3262, 3287, 3548, 3587, 3607, 3752
Zero-point energy: 228.1 kcal/mol
Entropy at 298.15 K (vibrations below 60 cm^-1 counted as 60): 630.5 J/(mol K)
Rotational constants (GHz): 0.431, 0.095, 0.084

## NC(=O)[C@@H]1CCc2nc(CCO)cnc21, C10H13N3O2

28
NC(=O)[C@@H]1CCc2nc(CCO)cnc21
C 0.1579 -2.4323 3.1862
H -2.7470 -0.6260 0.9439
H -2.4806 2.2278 -3.4555
C -0.2918 0.8244 -0.5639
H -2.3337 1.7563 -1.7858
H 1.6125 -2.2927 1.9540
H 0.2924 -1.4683 3.6892
C 0.2110 1.8977 -1.4952
C -0.6773 -1.1706 1.1626
C -0.9233 -2.3035 2.1192
H -1.8959 -2.1638 2.5943
H 2.3220 2.3106 -1.9290
O -0.0232 2.3273 -3.8392
C -1.7288 -0.4139 0.6460
C 0.7733 0.0883 -0.0412
C 2.0834 0.6023 -0.5547
C -0.5815 2.1237 -2.7785
C 1.6650 1.4625 -1.7629
N -1.5509 0.5923 -0.2193
H 2.7689 -0.2010 -0.8152
N -1.9269 2.1481 -2.6215
H -0.9646 -3.2426 1.5620
H 2.5619 1.2044 0.2212
N 0.5964 -0.9061 0.8160
H 0.1852 2.8522 -0.9575
H 1.6745 0.8640 -2.6723
H -0.1593 -3.1562 3.9345
O 1.3800 -2.9048 2.6629

Harmonic vibrations (cm^-1): 21, 46, 74, 98, 126, 166, 180, 224, 263, 306, 346, 388, 422, 448, 470, 475, 504, 562, 586, 606, 611, 641, 650, 717, 741, 772, 801, 878, 882, 922, 925, 956, 971, 1002, 1022, 1072, 1079, 1105, 1142, 1151, 1170, 1179, 1219, 1224, 1240, 1266, 1278, 1280, 1313, 1323, 1349, 1384, 1386, 1401, 1421, 1459, 1473, 1479, 1493, 1508, 1518, 1594, 1625, 1641, 1764, 3002, 3017, 3038, 3044, 3084, 3087, 3101, 3114, 3144, 3185, 3530, 3694, 3737
Zero-point energy: 144.6 kcal/mol
Entropy at 298.15 K (vibrations below 60 cm^-1 counted as 60): 479.7 J/(mol K)
Rotational constants (GHz): 1.476, 0.330, 0.278